## Computed heats of reaction (gas phase, 298.15 K, machine-learned potential, ±0.6 kcal/mol)

reaction,type,ΔH (kcal/mol),Gibbs energy of reaction (kcal/mol)
OCc1cncc(CO)c1 -> O=Cc1cncc(CO)c1 + [H][H],loss of hydrogen from the alcohol,14.8,6.6
OCc1cncc(CO)c1 + ClCl -> OCc1cnc(Cl)c(CO)c1 + Cl,chlorination of the aromatic ring,-31.4,-30.5